# Bonds broken and formed, calculated (gas phase, 298.15 K, bond dissociation enthalpies in kcal/mol, from a machine-learned potential, ±0.5 kcal/mol)

C=CC(=O)OCF + [H][H] → C=C + O=COCF
Broken: C-C in C=CC(=O)OCF 104.9, H-H in [H][H] 104.1
Formed: C-H in C=C 110.5, C-H in O=COCF 98.8
ΔH = 209.0 - 209.3 = -0.3 kcal/mol

C=CC(=O)OCc1ccc(C#N)cc1 + OO → N#Cc1ccc(COO)cc1 + C=CC(=O)O
Broken: O-C in C=CC(=O)OCc1ccc(C#N)cc1 99.6, O-O in OO 50.1
Formed: O-O in N#Cc1ccc(COO)cc1 44.2, C-O in C=CC(=O)O 108.8
ΔH = 149.7 - 153.0 = -3.3 kcal/mol